## Conformers of N#CC[C@H](Cl)CCC(N)=O, calculated (gas phase, atoms numbered as in the SMILES, hydrogens last, ±0.004 eV)

| conformer | shape | energy above the lowest (eV) |
| --- | --- | --- |
| 1 | C2-C3-C4-Cl5 67°; C3-C4-C6-C7 -174°; C4-C6-C7-C8 66°; C6-C7-C8-N9 -171°; C7-C8-N9-H18 3° | 0.000 |
| 2 | C2-C3-C4-Cl5 54°; C3-C4-C6-C7 56°; C4-C6-C7-C8 -85°; C6-C7-C8-N9 173°; C7-C8-N9-H18 -170° | 0.024 |
| 3 | C2-C3-C4-Cl5 -178°; C3-C4-C6-C7 179°; C4-C6-C7-C8 65°; C6-C7-C8-N9 -176°; C7-C8-N9-H18 7° | 0.033 |
| 4 | C2-C3-C4-Cl5 -61°; C3-C4-C6-C7 -175°; C4-C6-C7-C8 67°; C6-C7-C8-N9 -169°; C7-C8-N9-H18 179° | 0.036 |
| 5 | C2-C3-C4-Cl5 -162°; C3-C4-C6-C7 -61°; C4-C6-C7-C8 85°; C6-C7-C8-N9 -172°; C7-C8-N9-H18 170° | 0.040 |